**Reaction energies (computed, isolated molecules, 298.15 K, machine-learned potential, ±3 kJ/mol)**

reaction: ΔH (kJ/mol); ΔG (kJ/mol); log10 K
CO + COC(=O)CC(=O)O = COOC(=O)CC(=O)OC + [H][H]: 309; 322; -56.4
COC(C)=O + COOC(C)=O = COOC(=O)CC(=O)OC + C: 3; 16; -2.9
COC(=O)CC(=O)OOCCl + Cl = COOC(=O)CC(=O)OC + ClCl: 124; 120; -21.0
CCC(=O)OOC + COC=O = COOC(=O)CC(=O)OC + C: -26; -17; 3.0